# Vibrations (computed, gas phase, harmonic)

## CC/C=C\C(=O)Cc1ccc([N+](=O)[O-])cc1, C12H13NO3

Harmonic vibrations (cm^-1): 18, 23, 30, 55, 61, 73, 126, 189, 208, 224, 252, 281, 330, 356, 388, 417, 420, 459, 500, 529, 601, 639, 676, 693, 733, 762, 782, 810, 825, 852, 854, 871, 891, 918, 955, 985, 1001, 1010, 1035, 1036, 1095, 1105, 1129, 1134, 1142, 1198, 1220, 1235, 1262, 1297, 1307, 1336, 1346, 1348, 1386, 1406, 1447, 1454, 1480, 1492, 1506, 1513, 1534, 1585, 1648, 1655, 1669, 1741, 3042, 3055, 3061, 3112, 3126, 3127, 3134, 3144, 3170, 3185, 3189, 3235, 3235
Zero-point energy: 606.2 kJ/mol
Entropy at 298.15 K (vibrations below 60 cm^-1 counted as 60): 526.5 J/(mol K)
Rotational constants (GHz): 1.118, 0.219, 0.210

## CC[C@@]1(O)CC[C@H](Br)S1, C6H11BrOS

Harmonic vibrations (cm^-1): 39, 101, 135, 183, 195, 233, 244, 258, 344, 359, 400, 427, 475, 586, 604, 634, 755, 792, 837, 929, 959, 978, 1016, 1042, 1066, 1120, 1129, 1149, 1200, 1224, 1244, 1290, 1312, 1324, 1353, 1367, 1392, 1420, 1477, 1484, 1494, 1509, 1516, 3038, 3041, 3056, 3076, 3090, 3111, 3116, 3120, 3124, 3138, 3834
Zero-point energy: 432.7 kJ/mol
Entropy at 298.15 K (vibrations below 60 cm^-1 counted as 60): 423.5 J/(mol K)
Rotational constants (GHz): 2.275, 0.494, 0.458

## NN(CCO)[C@H]1[C@]2(Cl)NCSCC[C@]12O, C8H16ClN3O2S

Harmonic vibrations (cm^-1): 46, 70, 75, 98, 120, 160, 184, 199, 214, 229, 254, 261, 295, 329, 329, 337, 386, 418, 424, 440, 478, 497, 548, 574, 592, 620, 654, 676, 725, 746, 782, 825, 893, 906, 927, 939, 948, 948, 1006, 1048, 1057, 1068, 1091, 1113, 1121, 1159, 1182, 1192, 1224, 1238, 1248, 1257, 1293, 1297, 1301, 1313, 1344, 1359, 1368, 1392, 1402, 1414, 1468, 1468, 1471, 1474, 1475, 1487, 1507, 1509, 1661, 2969, 3008, 3038, 3049, 3056, 3063, 3084, 3095, 3111, 3116, 3122, 3393, 3543, 3554, 3720, 3738
Zero-point energy: 674.8 kJ/mol
Entropy at 298.15 K (vibrations below 60 cm^-1 counted as 60): 520.6 J/(mol K)
Rotational constants (GHz): 1.008, 0.275, 0.247

## CCO[C@@H]1[C@@H](Br)NCC[C@@]1(C)/C=C\[C@H]1C[C@@H]2CCC[C@H]2CS1, C18H30BrNOS

Harmonic vibrations (cm^-1): 28, 35, 42, 59, 71, 75, 84, 112, 127, 145, 157, 170, 178, 197, 215, 226, 252, 255, 269, 302, 304, 315, 318, 342, 350, 363, 388, 408, 430, 481, 488, 491, 525, 565, 590, 613, 630, 645, 724, 746, 755, 770, 787, 788, 806, 821, 826, 866, 892, 901, 914, 918, 935, 944, 964, 979, 992, 997, 1006, 1024, 1029, 1040, 1072, 1076, 1085, 1089, 1108, 1125, 1143, 1146, 1148, 1151, 1162, 1171, 1177, 1184, 1192, 1199, 1225, 1234, 1252, 1254, 1262, 1269, 1278, 1290, 1292, 1297, 1306, 1311, 1322, 1327, 1331, 1338, 1348, 1354, 1362, 1371, 1380, 1398, 1405, 1411, 1414, 1418, 1444, 1448, 1475, 1478, 1480, 1484, 1490, 1493, 1500, 1500, 1506, 1511, 1521, 1530, 1531, 1686, 2980, 2988, 3008, 3017, 3023, 3025, 3031, 3033, 3037, 3038, 3038, 3044, 3051, 3064, 3065, 3072, 3083, 3088, 3091, 3093, 3097, 3113, 3115, 3118, 3118, 3125, 3129, 3146, 3160, 3535
Zero-point energy: 1207.9 kJ/mol
Entropy at 298.15 K (vibrations below 60 cm^-1 counted as 60): 663.4 J/(mol K)
Rotational constants (GHz): 0.476, 0.099, 0.086